Relaxed molecules, computed positions (bohr). Atoms in the order of the SMILES, hydrogens last

atom  x (bohr)  y (bohr)  z (bohr)
C1    0.829     3.050     0.860
C2    0.818     0.200     0.436
C3    2.907     -0.577    -1.387
C4    -1.733    -0.655    -0.541
C5    -2.780    -3.230    0.043
C6    -3.852    -1.362    1.212
H7    -0.610    3.604     2.225
H8    2.658     3.696     1.551
H9    0.439     4.038     -0.908
H10   1.136     -0.740    2.249
H11   2.603     0.285     -3.237
H12   2.949     -2.620    -1.641
H13   4.757     0.028     -0.709
H14   -2.223    0.197     -2.354
H15   -2.652    -5.223    -0.314
H16   -5.252    -0.695    2.521

Bonds of each atom but hydrogen, with their lengths:
C1: C2 2.881, H7 2.059, H8 2.059, H9 2.063
C2: C1 2.881, C3 2.879, C4 2.862, H10 2.067
C3: C2 2.879, H11 2.063, H12 2.059, H13 2.061
C4: C2 2.862, C5 2.840, C6 2.840, H14 2.062
C5: C4 2.840, C6 2.451, H15 2.029
C6: C4 2.840, C5 2.451, H16 2.029

Double bond: C5=C6

SMILES: CC(C)C1C=C1

atom  x (bohr)  y (bohr)  z (bohr)
C1    -2.249    8.113     6.352
C2    -2.031    6.220     5.095
C3    -1.829    3.991     3.602
C4    0.440     2.934     3.168
O5    0.930     0.845     1.811
C6    -1.206    -0.376    0.694
C7    -0.318    -2.628    -0.776
C8    -0.554    -4.936    0.259
N9    0.556     -2.160    -3.213
C10   2.093     0.084     -3.619
C11   1.471     -4.337    -4.583
H12   -2.427    9.772     7.463
H13   -3.554    3.197     2.857
H14   2.151     3.743     3.933
H15   -2.193    0.965     -0.529
H16   -2.489    -0.986    2.186
H17   0.069     -6.641    -0.668
H18   -1.423    -5.121    2.093
H19   1.212     1.735     -2.779
H20   3.992     -0.111    -2.819
H21   2.255     0.402     -5.645
H22   3.139     -5.189    -3.691
H23   -0.005    -5.763    -4.699
H24   1.972     -3.756    -6.489

Bonds of each atom but hydrogen, with their lengths:
C1: C2 2.283, H12 2.005
C2: C1 2.283, C3 2.690
C3: C2 2.690, C4 2.540, H13 2.040
C4: C3 2.540, O5 2.539, H14 2.041
O5: C4 2.539, C6 2.702
C6: O5 2.702, C7 2.832, H15 2.066, H16 2.060
C7: C6 2.832, C8 2.540, N9 2.631
C8: C7 2.540, H17 2.038, H18 2.038
N9: C7 2.631, C10 2.750, C11 2.730
C10: N9 2.750, H19 2.051, H20 2.070, H21 2.057
C11: N9 2.730, H22 2.075, H23 2.056, H24 2.055

Double bonds: C3=C4, C7=C8
Triple bond: C1#C2

C3=C4 E: C2 and O5 on opposite sides

SMILES: C#C/C=C/OCC(=C)N(C)C